Isomers, calculated (gas phase, 298.15 K):

**C10H15N7O3S2 (±0.3 kcal/mol)**

| isomer | ΔH relative to the lowest isomer listed (kcal/mol) |
| --- | --- |
| O=S(=O)(N[C@H](O)[C@H]1CCNCCc2nnsc21)c1c[nH]nn1 | 0.0 |
| O=S(=O)(N[C@H](O)[C@@H]1CCNCCc2nnsc21)c1c[nH]nn1 | 0.6 |

**C16H15N7O (±0.3 kcal/mol)**

| isomer | ΔH relative to the lowest isomer listed (kcal/mol) |
| --- | --- |
| O/N=C/c1cc2ncnnc2cc1CNc1ccc2c(n1)NCC2 | 0.0 |
| O/N=C\c1cc2ncnnc2cc1CNc1ccc2c(n1)NCC2 | 4.0 |

**C12H12N2O (±0.7 kcal/mol)**

| isomer | ΔH relative to the lowest isomer listed (kcal/mol) |
| --- | --- |
| CC(=O)c1ccc2ccc(CN)nc2c1 | 0.0 |
| Cc1ccc(-c2ccnc(CO)n2)cc1 | 4.0 |
| CC(=O)c1cc(-c2ccc(C)cc2)[nH]n1 | 9.2 |

**C6H11FN2O (±0.5 kcal/mol)**

| isomer | ΔH relative to the lowest isomer listed (kcal/mol) |
| --- | --- |
| O=C(NCF)NCC1CC1 | 0.0 |
| CC(=O)N/C=C\N(C)CF | 1.8 |
| CN(/C=C/CF)CC(N)=O | 4.0 |
| CN(C)[C@](O)(C#N)CCF | 15.2 |

**C12H18N2O4 (±0.8 kcal/mol)**

| isomer | ΔH relative to the lowest isomer listed (kcal/mol) |
| --- | --- |
| CCOc1nnc(O)c(C[C@H](C)O)c1C(=O)CC | 0.0 |
| CNc1cc(O[C@H](C)O)cc([N+](=O)[O-])c1C(C)C | 49.0 |
| CC[C@H](Oc1c(C)cc(OC)cc1NC)[N+](=O)[O-] | 56.3 |
| CC(=O)[C@H]1NCCC[C@@H]1[C@H](C(=O)C1CC1)[N+](=O)[O-] | 63.4 |
| COC(Cc1ccc([N+](=O)[O-])cc1)(OC)N(C)C | 66.6 |
| CO[C@]1([N+](=O)[O-])CNCCC[C@@H]1Cc1ccoc1 | 73.2 |

**C16H19N3O2S (±0.3 kcal/mol)**

| isomer | ΔH relative to the lowest isomer listed (kcal/mol) |
| --- | --- |
| CSc1cc(NC[C@H]2CC[C@H](O)c3cncnc32)ccc1O | 0.0 |
| CSc1cc(NC[C@H]2CC[C@@H](O)c3cncnc32)ccc1O | 0.2 |

**C7H14BrOP (±0.5 kcal/mol)**

| isomer | ΔH relative to the lowest isomer listed (kcal/mol) |
| --- | --- |
| CP(C)(=O)[C@H]1CCC[C@@H]1Br | 0.0 |
| CP(C)CC[C@H](Br)[C@H]1CO1 | 63.7 |

**C12H11N (±0.2 kcal/mol)**

| isomer | ΔH relative to the lowest isomer listed (kcal/mol) |
| --- | --- |
| C=CC/C=C/c1ccc(C#N)cc1 | 0.0 |
| C=CC/C=C\c1ccc(C#N)cc1 | 1.2 |